Calculated bonds broken and formed (gas phase, 298.15 K, bond dissociation enthalpies in kcal/mol, ±0.5 kcal/mol):

O=CC1CN1CF + hydrogen fluoride (F) → O=CF + FCN1CC1; broken C-C in O=CC1CN1CF 90.5, F-H in hydrogen fluoride (F) 136.3; formed C-F in O=CF 120.5, C-H in FCN1CC1 105.6; ΔH 226.8 - 226.1 = 0.7 kcal/mol